Distorted molecules, calculated forces (nN, ±0.014) and positions (pm). Atoms in the order of the SMILES, hydrogens last

**CN(C)C1=CCC[C@H]1C(F)(F)F**

Energy above the relaxed shape: 71 zJ

{"atoms": ["C", "N", "C", "C", "C", "C", "C", "C", "C", "F", "F", "F", "H", "H", "H", "H", "H", "H", "H", "H", "H", "H", "H", "H"],
 "forces": [[-2.472, -1.643, 0.977], [-0.156, 1.166, -0.155], [-0.337, 0.366, 1.271], [2.12, -1.458, -0.137], [-2.828, 2.587, 0.219], [3.023, -2.696, -0.325], [-3.12, -1.705, -3.316], [1.214, 3.96, -1.264], [0.96, -1.985, -0.702], [-0.477, 0.515, 0.839], [-1.152, 0.795, -0.503], [0.159, 0.198, 0.201], [0.112, -0.096, -0.422], [1.5, -0.692, -0.343], [0.224, 1.961, 0.32], [1.112, -0.201, -0.063], [0.149, -0.143, -0.369], [-0.846, -0.485, -0.503], [0.062, -0.496, 0.668], [0.384, 1.278, 0.375], [-1.325, -0.069, -0.413], [0.019, 0.97, 2.144], [1.588, 1.393, 0.429], [0.081, -3.52, 1.073]],
 "positions": [[-141.1, 7.5, 221.3], [-114.7, 44.6, 85.6], [-139.9, 186.4, 59.0], [1.4, -7.7, 34.7], [87.0, -99.8, 89.8], [191.1, -141.4, -3.1], [191.0, -37.2, -112.5], [46.2, 22.0, -106.5], [-45.4, -35.9, -210.1], [1.3, -17.6, -336.3], [-166.6, 14.2, -201.6], [-58.6, -169.8, -197.6], [-67.8, 42.8, 295.6], [-241.6, 48.8, 250.1], [-148.2, -105.4, 224.7], [-244.1, 209.9, 89.1], [-132.2, 209.8, -45.9], [-68.4, 251.2, 115.8], [74.6, -137.2, 188.8], [169.3, -244.0, -43.5], [292.8, -147.8, 43.8], [209.1, -80.5, -216.1], [258.0, 41.6, -94.2], [47.0, 137.3, -133.8]]}

**C#C/C(Cc1ccc(F)cc1)=N\O**

Energy above the relaxed shape: 1360 zJ

{"atoms": ["C", "C", "C", "C", "C", "C", "C", "C", "F", "C", "C", "N", "O", "H", "H", "H", "H", "H", "H", "H", "H"],
 "forces": [[23.274, 14.834, -3.447], [-9.35, -0.398, -0.993], [3.42, -1.155, 4.742], [2.163, 5.462, -23.515], [-3.352, -7.528, 16.483], [1.146, -11.614, 10.57], [2.331, -11.13, -12.215], [-1.713, -2.341, 3.943], [1.406, -0.258, -4.931], [-2.035, 13.719, -4.695], [3.902, -6.641, 5.397], [-2.324, -8.341, 3.895], [-1.828, 8.475, -4.859], [-12.3, -10.401, 1.939], [-0.616, -2.267, 2.884], [-0.168, 0.196, 0.886], [-0.443, 12.05, -6.582], [-1.468, 12.994, 8.156], [-0.191, -4.8, 2.1], [-1.311, 4.059, -1.578], [-0.543, -4.913, 1.817]],
 "positions": [[-264.1, -124.2, -157.5], [-144.7, -70.8, -174.8], [-32.6, 25.4, -202.9], [88.7, -28.5, -101.6], [82.9, 14.2, 20.7], [52.8, 128.8, 88.0], [42.4, 116.5, 237.9], [61.6, -3.2, 301.4], [36.8, 2.1, 447.8], [79.0, -136.3, 240.6], [70.7, -112.1, 97.6], [-18.4, 145.0, -266.2], [-145.2, 153.8, -317.8], [-332.7, -182.7, -148.4], [122.8, -114.4, -157.9], [165.6, 34.3, -157.8], [57.2, 195.0, 22.2], [37.7, 197.4, 280.4], [60.4, -216.0, 299.0], [94.0, -221.9, 62.1], [-143.9, 250.0, -360.4]]}

**COC(=O)[C@H]1C[C@@H]1/C=C/C1CC1**

Energy above the relaxed shape: 378 zJ

{"atoms": ["C", "O", "C", "O", "C", "C", "C", "C", "C", "C", "C", "C", "H", "H", "H", "H", "H", "H", "H", "H", "H", "H", "H", "H", "H", "H"],
 "forces": [[-0.019, -0.014, 0.018], [0.006, -0.005, 0.003], [0.005, 0.049, 0.013], [0.005, -0.024, -0.003], [-0.044, -0.012, 0.021], [-0.005, -0.001, -0.089], [0.024, 0.135, -0.022], [0.13, 0.048, 0.037], [-0.311, -0.107, 1.81], [0.856, 2.166, 5.965], [2.07, -5.02, 4.791], [-13.371, 1.147, -13.448], [0.023, -0.012, -0.003], [-0.006, 0.022, -0.004], [-0.002, 0.005, -0.024], [0.009, -0.003, 0.003], [-0.007, -0.018, 0.009], [-0.003, 0.002, 0.007], [0.027, 0.008, 0.016], [-0.03, -0.004, 0.023], [-0.036, -0.014, 0.002], [0.061, 0.275, -0.902], [-0.315, -0.684, 1.505], [0.078, 0.206, -0.974], [6.136, 1.9, -2.302], [4.717, -0.042, 3.552]],
 "positions": [[413.9, 169.7, 83.3], [299.0, 84.4, 81.0], [187.5, 140.5, 130.8], [183.3, 253.6, 173.0], [73.4, 46.9, 127.0], [-28.6, 59.3, 238.0], [-62.8, 106.4, 100.3], [-161.8, 33.0, 18.1], [-132.6, -58.7, -74.4], [-232.7, -131.7, -153.8], [-204.5, -274.8, -192.5], [-176.3, -168.8, -275.2], [494.2, 111.4, 39.7], [395.5, 259.5, 24.9], [437.9, 197.9, 185.5], [94.6, -51.6, 88.8], [-73.1, -32.9, 271.9], [-8.3, 134.3, 313.0], [-61.9, 214.1, 89.1], [-265.9, 57.5, 36.5], [-28.6, -82.8, -94.8], [-335.8, -107.2, -132.6], [-110.5, -316.8, -159.7], [-287.4, -343.8, -193.3], [-103.8, -137.1, -334.3], [-280.7, -163.3, -368.7]]}

**C=C[C@@H](C[C@@H](C=C)[N+](=O)[O-])c1ccccc1**

Energy above the relaxed shape: 1116 zJ

{"atoms": ["C", "C", "C", "C", "C", "C", "C", "N", "O", "O", "C", "C", "C", "C", "C", "C", "H", "H", "H", "H", "H", "H", "H", "H", "H", "H", "H", "H", "H", "H", "H"],
 "forces": [[-0.265, -11.173, -3.217], [-1.872, 6.167, 2.257], [-3.459, 5.081, -9.554], [1.679, 1.985, 3.115], [1.041, -1.997, 17.665], [6.236, -5.347, -16.524], [1.515, 4.115, 35.294], [-0.712, -3.66, -0.121], [-2.214, 1.029, -1.913], [1.425, 2.446, 0.979], [2.512, -3.524, 1.537], [-3.611, 4.254, -5.609], [5.744, -7.588, 3.727], [-0.221, 0.924, -2.37], [5.759, -9.81, 0.303], [-6.679, 12.285, 4.297], [1.602, 1.741, -0.512], [0.677, 2.196, 0.761], [-0.988, 1.071, 1.507], [-0.524, -0.402, 3.804], [1.303, -2.009, 0.026], [0.594, -0.465, -3.047], [-2.559, 3.008, -2.654], [-2.074, 2.064, 0.049], [-6.048, -3.68, -28.713], [0.465, 1.766, -2.106], [0.758, -0.067, 3.963], [0.78, -1.064, -0.877], [-1.731, 2.77, -0.943], [-0.528, 1.715, 1.617], [1.401, -3.827, -2.742]],
 "positions": [[-322.0, 91.9, 110.5], [-254.0, -20.7, 47.1], [-113.6, -4.1, -0.3], [-60.9, 140.6, 1.4], [82.8, 154.0, -78.5], [73.0, 147.4, -208.9], [161.8, 65.0, -290.7], [137.6, 293.9, -27.1], [232.8, 296.5, 52.0], [65.2, 380.8, -71.3], [-26.8, -107.1, 37.7], [29.9, -201.1, -45.4], [113.5, -283.5, 12.6], [148.7, -297.3, 152.0], [92.0, -194.5, 232.9], [3.9, -123.0, 170.1], [-423.8, 63.7, 147.5], [-273.0, 183.1, 117.7], [-290.0, -119.8, 14.9], [-118.3, -13.8, -122.7], [-133.5, 218.7, -37.4], [-49.1, 169.7, 114.3], [156.3, 74.0, -23.6], [16.0, 205.6, -274.8], [141.5, 53.5, -370.9], [204.4, -17.6, -225.9], [9.0, -201.6, -161.3], [155.7, -358.5, -49.5], [215.0, -384.4, 187.3], [113.2, -212.6, 335.2], [-43.8, -32.3, 240.0]]}